**Computed electron affinities of radicals (gas phase, 298.15 K, ±2 kJ/mol)**

radical	anion	electron affinity (kJ/mol)
COP(=O)(CC=CC[NH])OC	COP(=O)(CC=CC[NH-])OC	121.4
COC(=O)CC(=O)O[CH]C#N	COC(=O)CC(=O)O[CH-]C#N	183.8
[CH2]C(=O)Nc1cc2ccc(Cl)cc2o1	[CH2-]C(=O)Nc1cc2ccc(Cl)cc2o1	223.2
[CH2]S(=O)(=O)CC(Br)S(C)(=O)=O	[CH2-]S(=O)(=O)CC(Br)S(C)(=O)=O	279.0
CS(=O)(=O)C[C](Br)S(C)(=O)=O	CS(=O)(=O)C[C-](Br)S(C)(=O)=O	279.3
CC(=O)[N]c1cc2ccc(Cl)cc2o1	CC(=O)[N-]c1cc2ccc(Cl)cc2o1	280.1
[CH2]S(=O)(=O)C(Br)CS(C)(=O)=O	[CH2-]S(=O)(=O)C(Br)CS(C)(=O)=O	297.7
COC(=O)[CH]C(=O)OCC#N	COC(=O)[CH-]C(=O)OCC#N	310.3
N#Cc1cc(C([NH])=O)n[nH]1	N#Cc1cc(C([NH-])=O)n[nH]1	324.3
C=C(C=CF)B([O])O	C=C(C=CF)B([O-])O	334.0
[O]B(O)c1ccc(C=O)nn1	O=Cc1ccc(B([O-])O)nn1	357.5
[NH]C(=O)n1cnc(Cl)n1	[NH-]C(=O)n1cnc(Cl)n1	383.3
N#CC1=CC(C(N)=O)=N[N]1	N#Cc1cc(C(N)=O)n[n-]1	415.8